## Conformers (computed, gas phase, atoms numbered as in the SMILES, hydrogens last, from a machine-learned potential, ±0.4 kJ/mol)

### COC(=O)[C@H]1C=C[C@H](C#N)C=C1

conformer: shape, energy above the lowest (kJ/mol)
1: C1-O2-C3-O4 1°; O2-C3-C5-C6 58°, 0.0
2: C1-O2-C3-O4 0°; O2-C3-C5-C6 -21°, 3.0

### N#C[C@@](O)(COC(F)(F)F)Cc1ccccc1

1: C2-C3-O4-H18 66°; C2-C3-C5-O6 -66°; C3-C5-O6-C7 176°; C5-O6-C7-F8 178°; C2-C3-C11-C12 -67°, 0.0
2: C2-C3-O4-H18 -71°; C2-C3-C5-O6 63°; C3-C5-O6-C7 -173°; C5-O6-C7-F8 -58°; C2-C3-C11-C12 66°, 0.0
3: C2-C3-O4-H18 171°; C2-C3-C5-O6 -177°; C3-C5-O6-C7 177°; C5-O6-C7-F8 -60°; C2-C3-C11-C12 -64°, 2.4
4: C2-C3-O4-H18 64°; C2-C3-C5-O6 -65°; C3-C5-O6-C7 178°; C5-O6-C7-F8 59°; C2-C3-C11-C12 57°, 4.5